Tautomeric equilibria (calculated, isolated molecules, 298.15 K, ±0.03 eV)

tautomer A: tautomer B; ΔH (A to B) (eV); ΔG (A to B) (eV)
C=C(O)CCc1cccc(C(C)(C)C)c1: CC(=O)CCc1cccc(C(C)(C)C)c1; -0.529; -0.547
CC(O)=CCc1cccc(C(C)(C)C)c1: CC(=O)CCc1cccc(C(C)(C)C)c1; -0.484; -0.497